# Enthalpies of isomers (computed, isolated molecules, 298.15 K)

## C9H13FO (±0.2 kcal/mol)

isomer: relative enthalpy (kcal/mol)
C=CC[C@@H]1CC[C@@H](CF)C1=O: 0.0
C=CC[C@@H]1CC[C@H](CF)C1=O: 0.5

## C12H25B2NO4 (±0.3 kcal/mol)

CC(C)(C)[C@@H]1C[C@@]2(B(O)O)CC[C@H](B(O)O)C[C@H]2N1: 0.0
CC(C)(C)[C@@H]1C[C@]2(B(O)O)CC[C@@H](B(O)O)C[C@@H]2N1: 0.9
CC(C)(C)[C@@H]1C[C@@]2(B(O)O)CC[C@H](B(O)O)C[C@@H]2N1: 2.6
CC(C)(C)[C@@H]1C[C@@]2(B(O)O)CC[C@@H](B(O)O)C[C@@H]2N1: 6.7

## C15H16O (±0.7 kcal/mol)

COc1ccc(C2=C[C@@H]3C=CC[C@H]2C3)cc1: 0.0
C#C[C@@H]1CCC=C[C@H]1c1ccc(OC)cc1: 26.2
C#CC/C=C\OCC(=C)c1ccc(C)cc1: 42.6

## C13H14O3 (±0.3 kcal/mol)

Cc1ccc(/C=C/C(=O)CCC(=O)O)cc1: 0.0
Cc1ccc(/C=C\C(=O)CCC(=O)O)cc1: 4.8

## C15H28N2S (±0.3 kcal/mol)

C1CNCC[C@@H](NC[C@@H]2CCC[C@@H]3CSC[C@@H]32)C1: 0.0
C1CNCC[C@@H](NC[C@@H]2CCC[C@@H]3CSC[C@H]32)C1: 0.1
C1CNCC[C@@H](NC[C@@H]2CCC[C@H]3CSC[C@@H]23)C1: 2.1
C1CNCC[C@@H](NC[C@@H]2CCC[C@H]3CSC[C@H]23)C1: 3.1

## C9H8FNO (±0.2 kcal/mol)

O=C1N[C@@H](F)[C@@H]1c1ccccc1: 0.0
O=C1N[C@@H](F)[C@H]1c1ccccc1: 0.9

## C13H25N (±0.2 kcal/mol)

CC(C)[C@@H]1C[C@@H]2CCCC[C@H]2N[C@H]1C: 0.0
CC(C)[C@@H]1C[C@@H]2CCCC[C@H]2N[C@@H]1C: 1.2
CC(C)[C@@H]1C[C@@H]2CCCC[C@@H]2N[C@H]1C: 7.5
CC(C)[C@@H]1C[C@@H]2CCCC[C@@H]2N[C@@H]1C: 10.8

## C5H9OP (±0.17 kcal/mol)

CP(C)/C=C/C=O: 0.0
CP(C)/C=C\C=O: 3.1